Tautomers (computed, isolated molecules, 298.15 K, machine-learned potential, ±0.4 kcal/mol)

tautomer A,tautomer B,ΔH (A to B) (kcal/mol),ΔG (A to B) (kcal/mol)
CCc1nc(CO)ns1,CC=C1N=C(CO)NS1,25.4,24.9
CCc1nc(CO)ns1,CC=C1NC(CO)=NS1,20.0,19.3